Relaxed molecules: computed positions (Å); atoms in the order of the SMILES, hydrogens last

N#C[C@@H](CBr)c1ccc(C(F)(F)F)cc1

atom x y z
N1 -2.349 -1.491 2.990
C2 -1.309 -1.165 2.606
C3 0.025 -0.806 2.106
C4 0.850 -2.098 2.046
Br5 2.704 -1.722 1.639
C6 -0.061 -0.109 0.766
C7 -0.908 -0.593 -0.229
C8 -0.935 0.010 -1.479
C9 -0.115 1.105 -1.733
C10 -0.181 1.775 -3.073
F11 -1.209 2.632 -3.146
F12 0.928 2.471 -3.340
F13 -0.345 0.889 -4.060
C14 0.723 1.601 -0.743
C15 0.748 0.991 0.505
H16 0.483 -0.137 2.835
H17 0.842 -2.611 3.001
H18 0.484 -2.757 1.265
H19 -1.554 -1.437 -0.028
H20 -1.588 -0.368 -2.252
H21 1.358 2.451 -0.947
H22 1.410 1.367 1.273

Angles: N1–C2–C3 178°, C2–C3–C4 107°, C2–C3–C6 111°, C4–C3–C6 113°, C3–C4–Br5 111°, C3–C6–C7 120°, C3–C6–C15 120°, C7–C6–C15 120°, C6–C7–C8 120°, C7–C8–C9 120°, C8–C9–C10 119°, C8–C9–C14 120°, C10–C9–C14 120°, C9–C10–F11 112°, C9–C10–F12 112°, C9–C10–F13 112°, F11–C10–F12 107°, F11–C10–F13 107°, F12–C10–F13 107°, C9–C14–C15 120°, C6–C15–C14 120°

CC#CC[C@@H]([SiH3])C=O

atom x y z
C1 -0.226 3.112 1.576
C2 0.289 1.964 0.836
C3 0.717 1.019 0.219
C4 1.176 -0.157 -0.519
C5 0.318 -1.394 -0.224
Si6 -1.528 -1.085 -0.541
C7 0.760 -2.574 -1.031
O8 1.500 -2.508 -1.984
H9 -0.007 4.040 1.051
H10 0.222 3.166 2.566
H11 -1.305 3.036 1.695
H12 1.146 0.044 -1.591
H13 2.218 -0.368 -0.280
H14 0.383 -1.674 0.832
H15 -2.118 -0.297 0.552
H16 -1.675 -0.381 -1.828
H17 -2.211 -2.393 -0.615
H18 0.345 -3.549 -0.713

Angles: C1–C2–C3 180°, C2–C3–C4 177°, C3–C4–C5 112°, C4–C5–Si6 112°, C4–C5–C7 112°, Si6–C5–C7 109°, C5–C7–O8 124°

CCC(=S)COC(F)(F)F

atom x y z
C1 -0.818 0.754 -1.720
C2 0.023 1.547 -0.716
C3 -0.385 1.243 0.693
S4 -1.126 2.304 1.668
C5 -0.180 -0.170 1.177
O6 0.983 -0.718 0.536
C7 1.134 -2.041 0.680
F8 1.200 -2.414 1.961
F9 0.124 -2.730 0.132
F10 2.253 -2.398 0.080
H11 -0.692 -0.320 -1.586
H12 -1.874 0.996 -1.612
H13 -0.513 1.000 -2.735
H14 -0.090 2.615 -0.882
H15 1.074 1.283 -0.839
H16 -1.057 -0.762 0.904
H17 -0.055 -0.187 2.256

Angles: C1–C2–C3 111°, C2–C3–S4 124°, C2–C3–C5 117°, S4–C3–C5 119°, C3–C5–O6 109°, C5–O6–C7 115°, O6–C7–F8 113°, O6–C7–F9 112°, O6–C7–F10 108°, F8–C7–F9 107°, F8–C7–F10 109°, F9–C7–F10 108°

CC/C=C/C=C/C=C/c1ccncc1

atom x y z
C1 -2.780 -5.403 -0.184
C2 -2.222 -4.577 0.973
C3 -1.213 -3.575 0.514
C4 -1.325 -2.248 0.678
C5 -0.338 -1.296 0.219
C6 -0.442 0.037 0.402
C7 0.549 0.984 -0.047
C8 0.443 2.310 0.158
C9 1.404 3.329 -0.257
C10 1.167 4.668 0.058
C11 2.079 5.640 -0.330
N12 3.200 5.380 -1.006
C13 3.425 4.095 -1.308
C14 2.578 3.054 -0.964
H15 -3.292 -4.765 -0.903
H16 -1.978 -5.923 -0.710
H17 -3.486 -6.152 0.174
H18 -1.755 -5.251 1.697
H19 -3.031 -4.065 1.494
H20 -0.339 -3.964 0.000
H21 -2.196 -1.847 1.187
H22 0.531 -1.693 -0.296
H23 -1.309 0.434 0.919
H24 1.409 0.578 -0.568
H25 -0.430 2.680 0.688
H26 0.276 4.950 0.604
H27 1.900 6.680 -0.088
H28 4.335 3.893 -1.858
H29 2.839 2.045 -1.250

Angles: C1–C2–C3 112°, C2–C3–C4 125°, C3–C4–C5 124°, C4–C5–C6 124°, C5–C6–C7 124°, C6–C7–C8 123°, C7–C8–C9 126°, C8–C9–C10 120°, C8–C9–C14 124°, C10–C9–C14 116°, C9–C10–C11 120°, C10–C11–N12 124°, C11–N12–C13 116°, N12–C13–C14 124°, C9–C14–C13 119°